Proton affinities (calculated, gas phase, 298.15 K, machine-learned potential, ±0.4 kcal/mol):

**CC=CCS**

ion formed	atom	proton affinity (kcal/mol)
CC=CC[SH2+]	S	191.9

**CC=CCSC**

ion formed	atom	proton affinity (kcal/mol)
CC=CC[SH+]C	S	203.8

**CC=CN(C)C**

ion formed	atom	proton affinity (kcal/mol)
CC=C[NH+](C)C	N	223.8

**CC=CNC(C)=O**

ion formed	atom	proton affinity (kcal/mol)
CC=CNC(C)=[OH+]	O	213.7

**CC=COP(=O)(OC)OC**

ion formed	atom	proton affinity (kcal/mol)
CC=COP(=[OH+])(OC)OC	O	211.8
CC=COP(=O)(OC)[OH+]C	O	182.2
CC=C[OH+]P(=O)(OC)OC	O	181.5

**CC=COS(C)(=O)=O**

ion formed	atom	proton affinity (kcal/mol)
CC=COS(C)(=O)=[OH+]	O	188.7
CC=C[OH+]S(C)(=O)=O	O	174.5

**CC=CS**

ion formed	atom	proton affinity (kcal/mol)
CC=C[SH2+]	S	188.0